Proton affinities (computed, gas phase, 298.15 K, from a machine-learned potential, ±0.5 kcal/mol)

**CN=C(CN)N(C)C**

{"ion_formed": "C[NH+]=C(CN)N(C)C", "atom": "N", "proton_affinity_kcal_per_mol": 248.9}

**CC(=O)CC=S**

{"ion_formed": "CC(=[OH+])CC=S", "atom": "O", "proton_affinity_kcal_per_mol": 201.9}
{"ion_formed": "CC(=O)CC=[SH+]", "atom": "S", "proton_affinity_kcal_per_mol": 193.8}

**NCC1CCNC1**

{"ion_formed": "NCC1CC[NH2+]C1", "atom": "N", "proton_affinity_kcal_per_mol": 239.2}
{"ion_formed": "[NH3+]CC1CCNC1", "atom": "N", "proton_affinity_kcal_per_mol": 234.3}

**CC(C)CC(=O)N(C)C**

{"ion_formed": "CC(C)CC(=[OH+])N(C)C", "atom": "O", "proton_affinity_kcal_per_mol": 221.5}

**C1CCC2NCC2OC1**

{"ion_formed": "C1CCC2[NH2+]CC2OC1", "atom": "N", "proton_affinity_kcal_per_mol": 229.6}
{"ion_formed": "C1CCC2NCC2[OH+]C1", "atom": "O", "proton_affinity_kcal_per_mol": 198.5}

**COCCOC=CCO**

{"ion_formed": "C[OH+]CCOC=CCO", "atom": "O", "proton_affinity_kcal_per_mol": 214.2}
{"ion_formed": "COCCOC=CC[OH2+]", "atom": "O", "proton_affinity_kcal_per_mol": 203.6}
{"ion_formed": "COCC[OH+]C=CCO", "atom": "O", "proton_affinity_kcal_per_mol": 199.6}